Bond lengths and angles, calculated (gas phase, atoms numbered as in the SMILES, hydrogens last)

**OCC[C@@H]1CC[C@H]2CCCC[C@H]12**

bond     length (Å)
O1-C2    1.424
C2-C3    1.514
C3-C4    1.527
C4-C5    1.556
C5-C6    1.538
C6-C7    1.521
C7-C8    1.517
C8-C9    1.529
C9-C10   1.529
C10-C11  1.530
C11-C12  1.520
C12-C4   1.544
C12-C7   1.526
O1-H13   0.958
C2-H14   1.094
C2-H15   1.093
C3-H16   1.094
C3-H17   1.092
C4-H18   1.090
C5-H19   1.089
C5-H20   1.093
C6-H21   1.090
C6-H22   1.093
C7-H23   1.099
C8-H24   1.092
C8-H25   1.095
C9-H26   1.091
C9-H27   1.094
C10-H28  1.091
C10-H29  1.094
C11-H30  1.092
C11-H31  1.094
C12-H32  1.098

angle        value (degrees)
O1-C2-C3     107.9
C2-C3-C4     113.1
C3-C4-C5     112.1
C3-C4-C12    113.7
C5-C4-C12    103.9
C4-C5-C6     106.5
C5-C6-C7     102.9
C6-C7-C8     118.5
C6-C7-C12    101.7
C8-C7-C12    111.3
C7-C8-C9     109.7
C8-C9-C10    111.9
C9-C10-C11   112.0
C10-C11-C12  109.2

**COC(=O)[C@@H](CN1CC[C@H]1[N+](=O)[O-])OCCNC(=O)CN**

bond     length (Å)
C1-O2    1.434
O2-C3    1.341
C3=O4    1.201
C3-C5    1.525
C5-C6    1.519
C6-N7    1.445
N7-C8    1.473
C8-C9    1.545
C9-C10   1.540
C10-N11  1.530
N11=O12  1.218
N11-O13  1.225
C5-O14   1.400
O14-C15  1.424
C15-C16  1.511
C16-N17  1.447
N17-C18  1.352
C18=O19  1.222
C18-C20  1.526
C20-N21  1.449
C10-N7   1.429
C1-H22   1.086
C1-H23   1.083
C1-H24   1.086
C5-H25   1.096
C6-H26   1.089
C6-H27   1.096
C8-H28   1.092
C8-H29   1.088
C9-H30   1.085
C9-H31   1.085
C10-H32  1.084
C15-H33  1.094
C15-H34  1.092
C16-H35  1.088
C16-H36  1.088
N17-H37  1.008
C20-H38  1.094
C20-H39  1.090
N21-H40  1.014
N21-H41  1.012

angle       value (degrees)
C1-O2-C3    114.4
O2-C3-O4    124.3
O2-C3-C5    110.2
O4-C3-C5    125.5
C3-C5-C6    109.8
C3-C5-O14   111.5
C6-C5-O14   107.4
C5-C6-N7    110.6
C6-N7-C8    122.3
C6-N7-C10   125.2
C8-N7-C10   93.0
N7-C8-C9    87.5
C8-C9-C10   86.1
C9-C10-N11  108.5